## Reaction enthalpies from bond strengths, computed (gas phase, 298.15 K, bond dissociation enthalpies in kJ/mol, ±3 kJ/mol)

c1ccc(-c2cc(-c3ccccc3)[nH]n2)cc1 + ClCl -> Cl + Clc1ccc(-c2cc(-c3ccccc3)[nH]n2)cc1: ΔH -124 kJ/mol
  broken: H-C in c1ccc(-c2cc(-c3ccccc3)[nH]n2)cc1 472, Cl-Cl in ClCl 242
  formed: H-Cl in Cl 431, C-Cl in Clc1ccc(-c2cc(-c3ccccc3)[nH]n2)cc1 407

c1ccc(Cc2cc[nH]n2)cc1 + S -> SCc1ccccc1 + c1cn[nH]c1: ΔH 33 kJ/mol
  broken: C-C in c1ccc(Cc2cc[nH]n2)cc1 405, S-H in S 380
  formed: C-S in SCc1ccccc1 261, C-H in c1cn[nH]c1 491